Bonds broken and formed (calculated, isolated molecules, 298.15 K, bond dissociation enthalpies in kJ/mol, ±2 kJ/mol):

CCC1CCC(CC(=O)O)C1 + [H][H] (hydrogen) -> CC1CCC(CC(=O)O)C1 + C (methane); broken C-C in CCC1CCC(CC(=O)O)C1 374, H-H in [H][H] (hydrogen) 435; formed C-H in CC1CCC(CC(=O)O)C1 424, C-H in C (methane) 438; ΔH 809 - 862 = -53 kJ/mol